A relaxed molecule: computed positions (bohr); atoms in the order of the SMILES, hydrogens last

[SiH3][C@@H]1O[C@H]1c1ccncc1

Aromatic bonds: C5:C6, C5:C10, C6:C7, C7:N8, N8:C9, C9:C10

atom x y z
Si1 4.385 -3.864 3.001
C2 1.652 -1.705 2.401
O3 -0.775 -2.958 2.196
C4 0.236 -1.814 -0.006
C5 -1.090 0.460 -0.970
C6 -0.596 1.373 -3.383
C7 -1.826 3.548 -4.190
N8 -3.485 4.825 -2.785
C9 -3.960 3.912 -0.478
C10 -2.828 1.762 0.510
H11 4.375 -4.698 5.656
H12 4.118 -6.049 1.300
H13 6.767 -2.512 2.469
H14 1.527 0.096 3.381
H15 0.870 -3.140 -1.438
H16 0.721 0.419 -4.620
H17 -1.466 4.298 -6.058
H18 -5.323 4.956 0.634
H19 -3.302 1.087 2.379